Computed bond dissociation enthalpies (gas phase, 298.15 K, ±0.6 kcal/mol)

**CN(C)c1cc2ccc(Cl)cc2o1**

bond  radicals formed                                  bond dissociation enthalpy (kcal/mol)
C-N   methyl radical, [CH3] + C[N]c1cc2ccc(Cl)cc2o1    62.5
C-H   [CH2]N(C)c1cc2ccc(Cl)cc2o1 + hydrogen atom, [H]  92.1
C-Cl  CN(C)c1cc2cc[c]cc2o1 + chlorine atom, [Cl]       97.1
C-N   C[N]C + Clc1ccc2c[c]oc2c1                        106.7
C-H   CN(C)c1cc2[c]cc(Cl)cc2o1 + hydrogen atom, [H]    113.5
C-H   CN(C)c1cc2c[c]c(Cl)cc2o1 + hydrogen atom, [H]    114.6
C-H   CN(C)c1cc2ccc(Cl)[c]c2o1 + hydrogen atom, [H]    116.5
C-H   CN(C)c1[c]c2ccc(Cl)cc2o1 + hydrogen atom, [H]    120.7

**CC(C)C1CCCC(C2CC2)C1**

bond  radicals formed                                 bond dissociation enthalpy (kcal/mol)
C-C   isopropyl radical, C[CH]C + [CH]1CCCC(C2CC2)C1  85.4
C-C   methyl radical, [CH3] + C[CH]C1CCCC(C2CC2)C1    86.9
C-H   CC(C)C1CCC[C](C2CC2)C1 + hydrogen atom, [H]     96.1
C-H   C[C](C)C1CCCC(C2CC2)C1 + hydrogen atom, [H]     96.3
C-H   CC(C)[C]1CCCC(C2CC2)C1 + hydrogen atom, [H]     96.8
C-C   CC(C)C1C[CH]CCC1 + [CH]1CC1                     98.2
C-H   CC(C)C1[CH]CCC(C2CC2)C1 + hydrogen atom, [H]    98.8
C-H   CC(C)C1C[CH]CC(C2CC2)C1 + hydrogen atom, [H]    98.9
C-H   CC(C)C1[CH]C(C2CC2)CCC1 + hydrogen atom, [H]    99.0
C-H   CC(C)C1CC[CH]C(C2CC2)C1 + hydrogen atom, [H]    99.3
C-H   [CH2]C(C)C1CCCC(C2CC2)C1 + hydrogen atom, [H]   101.2
C-H   CC(C)C1CCCC([C]2CC2)C1 + hydrogen atom, [H]     106.5
C-H   CC(C)C1CCCC(C2[CH]C2)C1 + hydrogen atom, [H]    108.7

**C#CC1CCC(OC)C(OC)C1**

bond  radicals formed                               bond dissociation enthalpy (kcal/mol)
C-O   C#CC1CCC(OC)C([O])C1 + methyl radical, [CH3]  81.3
C-O   C#CC1CCC([O])C(OC)C1 + methyl radical, [CH3]  81.6
C-O   C#CC1CC[CH]C(OC)C1 + methoxy radical, C[O]    86.0
C-O   C#CC1C[CH]C(OC)CC1 + methoxy radical, C[O]    86.2
C-H   C#C[C]1CCC(OC)C(OC)C1 + hydrogen atom, [H]    87.4
C-H   C#CC1CC[C](OC)C(OC)C1 + hydrogen atom, [H]    94.6
C-H   C#CC1CCC(OC)[C](OC)C1 + hydrogen atom, [H]    94.7
C-H   C#CC1CCC(O[CH2])C(OC)C1 + hydrogen atom, [H]  95.0
C-H   C#CC1CCC(OC)C(O[CH2])C1 + hydrogen atom, [H]  95.5
C-H   C#CC1[CH]CC(OC)C(OC)C1 + hydrogen atom, [H]   100.0
C-H   C#CC1C[CH]C(OC)C(OC)C1 + hydrogen atom, [H]   100.2
C-H   C#CC1[CH]C(OC)C(OC)CC1 + hydrogen atom, [H]   100.4
C-C   [C]#C + COC1C[CH]CCC1OC                       124.7
C-H   [C]#CC1CCC(OC)C(OC)C1 + hydrogen atom, [H]    133.2

**CN(C)CNS(=O)(=O)c1cccc(C(C)(C)C)c1**

bond  radicals formed                                              bond dissociation enthalpy (kcal/mol)
N-S   CN(C)C[NH] + CC(C)(C)c1cccc([S](=O)=O)c1                     74.5
C-C   C[C](C)c1cccc(S(=O)(=O)NCN(C)C)c1 + methyl radical, [CH3]    75.9
C-N   C[N]C + [CH2]NS(=O)(=O)c1cccc(C(C)(C)C)c1                    77.6
C-N   methyl radical, [CH3] + C[N]CNS(=O)(=O)c1cccc(C(C)(C)C)c1    80.6
C-N   [CH2]N(C)C + CC(C)(C)c1cccc(S([NH])(=O)=O)c1                 83.9
C-S   CN(C)CN[S](=O)=O + CC(C)(C)c1c[c]ccc1                        85.4
C-H   CN(C)[CH]NS(=O)(=O)c1cccc(C(C)(C)C)c1 + hydrogen atom, [H]   91.6
C-H   [CH2]N(C)CNS(=O)(=O)c1cccc(C(C)(C)C)c1 + hydrogen atom, [H]  92.6
C-C   CN(C)CNS(=O)(=O)c1c[c]ccc1 + tert-butyl radical, C[C](C)C    99.5
N-H   CN(C)C[N]S(=O)(=O)c1cccc(C(C)(C)C)c1 + hydrogen atom, [H]    102.7
C-H   [CH2]C(C)(C)c1cccc(S(=O)(=O)NCN(C)C)c1 + hydrogen atom, [H]  102.7
C-H   CN(C)CNS(=O)(=O)c1cc[c]c(C(C)(C)C)c1 + hydrogen atom, [H]    111.7
C-H   CN(C)CNS(=O)(=O)c1[c]c(C(C)(C)C)ccc1 + hydrogen atom, [H]    112.4
C-H   CN(C)CNS(=O)(=O)c1c[c]cc(C(C)(C)C)c1 + hydrogen atom, [H]    112.7
C-H   CN(C)CNS(=O)(=O)c1[c]ccc(C(C)(C)C)c1 + hydrogen atom, [H]    114.5